Isomers, computed (gas phase, 298.15 K):

C9H15NO5S (±3 kJ/mol):

isomer	ΔH relative to the lowest isomer listed (kJ/mol)
CS(=O)(=O)[C@H]1C[C@@H]2CCOOC[C@]21/C=N/O	492
CC(=O)N[C@H]1[C@H](C=O)CCO[C@H]1S(C)(=O)=O	0

C8H11NO3 (±2 kJ/mol):

isomer	ΔH relative to the lowest isomer listed (kJ/mol)
C#CC/C(=N\CCC(=O)O)OC	133
C#C[C@H](O)CC(=O)CNC(C)=O	109
C=C/C=C(\COC)C(=O)C(N)=O	85
COC(=O)c1cc(C(C)C)on1	78
C=C(CO/C=C/C(C)=O)C(N)=O	51
CC(=O)O/C=C(/C(N)=O)C1CC1	16
C=C(C)C[C@](O)(C#N)OC(C)=O	8
CCOc1c[nH]c(C(=O)OC)c1	0

C3H7O5PS (±0.8 kJ/mol):

isomer	ΔH relative to the lowest isomer listed (kJ/mol)
C[S@](=O)/C=C/OP(=O)(O)O	25
C[S@](=O)/C=C\OP(=O)(O)O	0

C7H13NO (±0.8 kJ/mol):

isomer	ΔH relative to the lowest isomer listed (kJ/mol)
CC(C)/C=C\[C@H](N)C=O	7
CC(C)/C=C/[C@H](N)C=O	0